Enthalpies of homolysis, computed (gas phase, 298.15 K, machine-learned potential, ±2 kJ/mol)

C#CCCC(=O)C=[N+]=[N-]

bond	radicals formed	enthalpy of homolysis (kJ/mol)
C-H	[C]#CCCC(=O)C=[N+]=[N-] + hydrogen atom, [H]	557
C-C	[C]#C + [CH2]CC(=O)C=[N+]=[N-]	521
C-H	C#CCCC(=O)[C]=[N+]=[N-] + hydrogen atom, [H]	439
C-H	C#CC[CH]C(=O)C=[N+]=[N-] + hydrogen atom, [H]	395
C-H	C#C[CH]CC(=O)C=[N+]=[N-] + hydrogen atom, [H]	371
C-C	C#CCC[C]=O + [CH]=[N+]=[N-]	371
C-C	C#CC[CH2] + [N-]=[N+]=C[C]=O	351
C-C	C#C[CH2] + [CH2]C(=O)C=[N+]=[N-]	306

C=CCC(=O)C=[N+]=[N-]

bond	radicals formed	enthalpy of homolysis (kJ/mol)
C-H	[CH]=CCC(=O)C=[N+]=[N-] + hydrogen atom, [H]	468
C-H	C=[C]CC(=O)C=[N+]=[N-] + hydrogen atom, [H]	456
C-H	C=CCC(=O)[C]=[N+]=[N-] + hydrogen atom, [H]	439
C-C	vinyl radical, [CH]=C + [CH2]C(=O)C=[N+]=[N-]	395
C-C	C=CC[C]=O + [CH]=[N+]=[N-]	369
C-H	C=C[CH]C(=O)C=[N+]=[N-] + hydrogen atom, [H]	341
C-C	allyl radical, [CH2]C=C + [N-]=[N+]=C[C]=O	284

C=CCCC(=O)C=[N+]=[N-]

bond	radicals formed	enthalpy of homolysis (kJ/mol)
C-H	[CH]=CCCC(=O)C=[N+]=[N-] + hydrogen atom, [H]	464
C-H	C=[C]CCC(=O)C=[N+]=[N-] + hydrogen atom, [H]	455
C-H	C=CCCC(=O)[C]=[N+]=[N-] + hydrogen atom, [H]	435
C-C	vinyl radical, [CH]=C + [CH2]CC(=O)C=[N+]=[N-]	416
C-H	C=CC[CH]C(=O)C=[N+]=[N-] + hydrogen atom, [H]	389
C-C	C=CCC[C]=O + [CH]=[N+]=[N-]	368
C-H	C=C[CH]CC(=O)C=[N+]=[N-] + hydrogen atom, [H]	356
C-C	[CH2]CC=C + [N-]=[N+]=C[C]=O	348
C-C	allyl radical, [CH2]C=C + [CH2]C(=O)C=[N+]=[N-]	289

CC#CCC(=O)C=[N+]=[N-]

bond	radicals formed	enthalpy of homolysis (kJ/mol)
C-C	methyl radical, [CH3] + [C]#CCC(=O)C=[N+]=[N-]	528
C-C	[C]#CC + [CH2]C(=O)C=[N+]=[N-]	498
C-H	CC#CCC(=O)[C]=[N+]=[N-] + hydrogen atom, [H]	442
C-H	[CH2]C#CCC(=O)C=[N+]=[N-] + hydrogen atom, [H]	381
C-C	CC#CC[C]=O + [CH]=[N+]=[N-]	380
C-H	CC#C[CH]C(=O)C=[N+]=[N-] + hydrogen atom, [H]	351
C-C	[CH2]C#CC + [N-]=[N+]=C[C]=O	302

CC(=O)CC(=O)C=[N+]=[N-]

bond	radicals formed	enthalpy of homolysis (kJ/mol)
C-H	CC(=O)CC(=O)[C]=[N+]=[N-] + hydrogen atom, [H]	442
C-H	[CH2]C(=O)CC(=O)C=[N+]=[N-] + hydrogen atom, [H]	403
C-H	CC(=O)[CH]C(=O)C=[N+]=[N-] + hydrogen atom, [H]	381
C-C	CC(=O)C[C]=O + [CH]=[N+]=[N-]	377
C-C	methyl radical, [CH3] + [N-]=[N+]=CC(=O)C[C]=O	360
C-C	acetyl radical, C[C]=O + [CH2]C(=O)C=[N+]=[N-]	326
C-C	[CH2]C(C)=O + [N-]=[N+]=C[C]=O	324

CC(=O)CCC(=O)C=[N+]=[N-]

bond	radicals formed	enthalpy of homolysis (kJ/mol)
C-H	CC(=O)CCC(=O)[C]=[N+]=[N-] + hydrogen atom, [H]	439
C-H	[CH2]C(=O)CCC(=O)C=[N+]=[N-] + hydrogen atom, [H]	405
C-H	CC(=O)C[CH]C(=O)C=[N+]=[N-] + hydrogen atom, [H]	396
C-H	CC(=O)[CH]CC(=O)C=[N+]=[N-] + hydrogen atom, [H]	387
C-C	CC(=O)CC[C]=O + [CH]=[N+]=[N-]	377
C-C	methyl radical, [CH3] + [N-]=[N+]=CC(=O)CC[C]=O	360
C-C	acetyl radical, C[C]=O + [CH2]CC(=O)C=[N+]=[N-]	358
C-C	[CH2]CC(C)=O + [N-]=[N+]=C[C]=O	358
C-C	[CH2]C(C)=O + [CH2]C(=O)C=[N+]=[N-]	339